Bond lengths and angles (computed, gas phase, atoms numbered as in the SMILES, hydrogens last)

CN(C)c1cc(/C=N/O)c[nH]1:

| bond | length (Å) |
| --- | --- |
| C1-N2 | 1.459 |
| N2-C3 | 1.451 |
| N2-C4 | 1.399 |
| C4:C5 | 1.372 |
| C5:C6 | 1.432 |
| C6-C7 | 1.445 |
| C7=N8 | 1.279 |
| N8-O9 | 1.407 |
| C6:C10 | 1.374 |
| C10:N11 | 1.371 |
| N11:C4 | 1.374 |

| angle | value (degrees) |
| --- | --- |
| C1-N2-C3 | 111.0 |
| C1-N2-C4 | 113.6 |
| C3-N2-C4 | 112.5 |
| N2-C4-C5 | 132.2 |
| N2-C4-N11 | 119.7 |
| C5-C4-N11 | 108.1 |
| C4-C5-C6 | 107.0 |
| C5-C6-C7 | 128.0 |
| C5-C6-C10 | 107.5 |
| C7-C6-C10 | 124.6 |
| C6-C7-N8 | 120.8 |
| C7-N8-O9 | 109.9 |
| C6-C10-N11 | 107.8 |
| C10-N11-C4 | 109.7 |

CN(C)c1cc(/C=N\O)c[nH]1:

| bond | length (Å) |
| --- | --- |
| C1-N2 | 1.460 |
| N2-C3 | 1.451 |
| N2-C4 | 1.401 |
| C4:C5 | 1.371 |
| C5:C6 | 1.436 |
| C6-C7 | 1.446 |
| C7=N8 | 1.283 |
| N8-O9 | 1.406 |
| C6:C10 | 1.380 |
| C10:N11 | 1.368 |
| N11:C4 | 1.373 |

| angle | value (degrees) |
| --- | --- |
| C1-N2-C3 | 110.9 |
| C1-N2-C4 | 113.2 |
| C3-N2-C4 | 112.5 |
| N2-C4-C5 | 132.6 |
| N2-C4-N11 | 119.8 |
| C5-C4-N11 | 107.6 |
| C4-C5-C6 | 107.4 |
| C5-C6-C7 | 123.0 |
| C5-C6-C10 | 107.0 |
| C7-C6-C10 | 130.0 |
| C6-C7-N8 | 130.5 |
| C7-N8-O9 | 111.4 |
| C6-C10-N11 | 107.5 |
| C10-N11-C4 | 110.4 |

CN(C)c1cc(C=O)c(C(F)F)c(NC(=O)c2ncccn2)c1Cl:

| bond | length (Å) |
| --- | --- |
| C1-N2 | 1.460 |
| N2-C3 | 1.452 |
| N2-C4 | 1.403 |
| C4:C5 | 1.392 |
| C5:C6 | 1.390 |
| C6-C7 | 1.495 |
| C7=O8 | 1.211 |
| C6:C9 | 1.399 |
| C9-C10 | 1.502 |
| C10-F11 | 1.356 |
| C10-F12 | 1.370 |
| C9:C13 | 1.398 |
| C13-N14 | 1.408 |
| N14-C15 | 1.372 |
| C15=O16 | 1.208 |
| C15-C17 | 1.517 |
| C17:N18 | 1.335 |
| N18:C19 | 1.333 |
| C19:C20 | 1.385 |
| C20:C21 | 1.388 |
| C21:N22 | 1.333 |
| C13:C23 | 1.400 |
| C23-Cl24 | 1.727 |
| C23:C4 | 1.405 |
| N22:C17 | 1.329 |

| angle | value (degrees) |
| --- | --- |
| C1-N2-C3 | 110.6 |
| C1-N2-C4 | 114.6 |
| C3-N2-C4 | 115.4 |
| N2-C4-C5 | 122.6 |
| N2-C4-C23 | 120.4 |
| C5-C4-C23 | 116.9 |
| C4-C5-C6 | 121.9 |
| C5-C6-C7 | 116.5 |
| C5-C6-C9 | 120.7 |
| C7-C6-C9 | 122.8 |
| C6-C7-O8 | 121.8 |
| C6-C9-C10 | 121.0 |
| C6-C9-C13 | 118.6 |
| C10-C9-C13 | 120.3 |

CN(C)c1cc(C=O)cc(/N=C/[C@H]2CCc3nc[nH]c3SC2)c1:

| bond | length (Å) |
| --- | --- |
| C1-N2 | 1.448 |
| N2-C3 | 1.449 |
| N2-C4 | 1.384 |
| C4:C5 | 1.400 |
| C5:C6 | 1.392 |
| C6-C7 | 1.479 |
| C7=O8 | 1.210 |
| C6:C9 | 1.388 |
| C9:C10 | 1.393 |
| C10-N11 | 1.413 |
| N11=C12 | 1.271 |
| C12-C13 | 1.503 |
| C13-C14 | 1.539 |
| C14-C15 | 1.532 |
| C15-C16 | 1.489 |
| C16:N17 | 1.376 |
| N17:C18 | 1.314 |
| C18:N19 | 1.357 |
| N19:C20 | 1.379 |
| C20-S21 | 1.736 |
| S21-C22 | 1.812 |
| C10:C23 | 1.391 |
| C23:C4 | 1.410 |
| C22-C13 | 1.526 |
| C20:C16 | 1.371 |

| angle | value (degrees) |
| --- | --- |
| C1-N2-C3 | 116.3 |
| C1-N2-C4 | 118.1 |
| C3-N2-C4 | 117.6 |
| N2-C4-C5 | 121.4 |
| N2-C4-C23 | 120.8 |
| C5-C4-C23 | 117.8 |
| C4-C5-C6 | 120.2 |
| C5-C6-C7 | 119.6 |
| C5-C6-C9 | 121.8 |
| C7-C6-C9 | 118.6 |
| C6-C7-O8 | 124.6 |
| C6-C9-C10 | 118.5 |
| C9-C10-N11 | 118.3 |
| C9-C10-C23 | 120.3 |

CN(C)c1cc(C=O)ccc1S(=O)(=O)[C@H]1NC[C@H]2NCC[C@@H]2N1:

| bond | length (Å) |
| --- | --- |
| C1-N2 | 1.468 |
| N2-C3 | 1.459 |
| N2-C4 | 1.425 |
| C4:C5 | 1.390 |
| C5:C6 | 1.395 |
| C6-C7 | 1.481 |
| C7=O8 | 1.209 |
| C6:C9 | 1.389 |
| C9:C10 | 1.390 |
| C10:C11 | 1.389 |
| C11-S12 | 1.794 |
| S12=O13 | 1.446 |
| S12=O14 | 1.442 |
| S12-C15 | 1.923 |
| C15-N16 | 1.421 |
| N16-C17 | 1.470 |
| C17-C18 | 1.510 |
| C18-N19 | 1.455 |
| N19-C20 | 1.487 |
| C20-C21 | 1.542 |
| C21-C22 | 1.516 |
| C22-N23 | 1.455 |
| C11:C4 | 1.408 |
| N23-C15 | 1.430 |
| C22-C18 | 1.513 |

| angle | value (degrees) |
| --- | --- |
| C1-N2-C3 | 110.2 |
| C1-N2-C4 | 111.7 |
| C3-N2-C4 | 114.0 |
| N2-C4-C5 | 122.1 |
| N2-C4-C11 | 119.8 |
| C5-C4-C11 | 118.1 |
| C4-C5-C6 | 120.7 |
| C5-C6-C7 | 119.9 |
| C5-C6-C9 | 120.6 |
| C7-C6-C9 | 119.6 |
| C6-C7-O8 | 124.0 |
| C6-C9-C10 | 119.5 |
| C9-C10-C11 | 119.9 |
| C10-C11-S12 | 116.4 |

CN(C)c1cc(C=O)ncn1:

| bond | length (Å) |
| --- | --- |
| C1-N2 | 1.452 |
| N2-C3 | 1.448 |
| N2-C4 | 1.354 |
| C4:C5 | 1.411 |
| C5:C6 | 1.376 |
| C6-C7 | 1.493 |
| C7=O8 | 1.208 |
| C6:N9 | 1.343 |
| N9:C10 | 1.329 |
| C10:N11 | 1.330 |
| N11:C4 | 1.345 |

| angle | value (degrees) |
| --- | --- |
| C1-N2-C3 | 117.9 |
| C1-N2-C4 | 119.9 |
| C3-N2-C4 | 119.4 |
| N2-C4-C5 | 122.1 |
| N2-C4-N11 | 117.8 |
| C5-C4-N11 | 120.1 |
| C4-C5-C6 | 116.5 |
| C5-C6-C7 | 120.5 |
| C5-C6-N9 | 124.1 |
| C7-C6-N9 | 115.3 |
| C6-C7-O8 | 123.4 |
| C6-N9-C10 | 114.2 |
| N9-C10-N11 | 127.9 |
| C10-N11-C4 | 117.2 |